**Bonds broken and formed, computed (isolated molecules, 298.15 K, bond dissociation enthalpies in kcal/mol, ±0.5 kcal/mol)**

CC(=O)OC=CC1CC1 + water, O → methanol, CO + O=COC=CC1CC1: ΔH 24.4 kcal/mol
  broken: C-C in CC(=O)OC=CC1CC1 95.1, O-H in water, O 118.6
  formed: C-O in methanol, CO 91.8, C-H in O=COC=CC1CC1 97.5

CC(=O)OC=CN(C)C + hydrogen, [H][H] → methane, C + CN(C)C=COC=O: ΔH -5.4 kcal/mol
  broken: C-C in CC(=O)OC=CN(C)C 94.5, H-H in hydrogen, [H][H] 104.1
  formed: C-H in methane, C 104.7, C-H in CN(C)C=COC=O 99.3

CC(=O)OC=C[N+](=O)[O-] + ammonia, N → CC(=O)ON + C=C[N+](=O)[O-]: ΔH 37.4 kcal/mol
  broken: O-C in CC(=O)OC=C[N+](=O)[O-] 101.1, N-H in ammonia, N 107.2
  formed: O-N in CC(=O)ON 57.0, C-H in C=C[N+](=O)[O-] 113.9

CC(C)(C)C=CC1CC1 + hydrogen sulfide, S → SC=CC1CC1 + isobutane, CC(C)C: ΔH 4.9 kcal/mol
  broken: C-C in CC(C)(C)C=CC1CC1 97.1, S-H in hydrogen sulfide, S 90.9
  formed: C-S in SC=CC1CC1 86.3, C-H in isobutane, CC(C)C 96.8